Computed reaction thermochemistry (gas phase, 298.15 K, machine-learned potential, ±0.03 eV):

reaction: type; reaction enthalpy (eV)
C#CNC(=O)NN(C)C + hydrogen, [H][H] ⇌ C=CNC(=O)NN(C)C: hydrogenation of the C#C bond to C=C; -2.191
C#CNC(=O)NN(C)C + water, O ⇌ aminoacetylene, C#CN + CN(C)NC(=O)O: hydrolysis of the C(=O)-N bond; 0.086
C#CNC(=O)NN(C)C + chlorine, ClCl ⇌ C#CNC(=O)NN(C)CCl + hydrogen chloride, Cl: chlorination of a saturated carbon; -1.375
C#CNC(=O)NN(C)C + water, O ⇌ C#CNC(=O)O + CN(C)N: hydrolysis of the C(=O)-N bond; 0.291